**Electron affinities of radicals (computed, gas phase, 298.15 K, ±0.03 eV)**

radical,anion,electron affinity (eV)
CC(c1ccc2ccsc2c1)c1cn(C[N]c2nnns2)cn1,CC(c1ccc2ccsc2c1)c1cn(C[N-]c2nnns2)cn1,3.672